# Vibrations (calculated, isolated molecules, harmonic)

## C=C[C@@H]1C[C@@H]2CCO[C@@H]2C[C@@H]1C(F)(F)F, C11H15F3O

Harmonic vibrations (cm^-1): 52, 59, 76, 95, 142, 161, 217, 227, 269, 290, 316, 336, 354, 393, 437, 478, 536, 545, 586, 619, 676, 695, 728, 740, 800, 830, 862, 875, 924, 931, 938, 968, 978, 1000, 1023, 1032, 1051, 1055, 1095, 1106, 1131, 1146, 1162, 1177, 1188, 1216, 1229, 1234, 1268, 1272, 1287, 1309, 1320, 1328, 1331, 1348, 1368, 1373, 1394, 1398, 1408, 1417, 1438, 1466, 1482, 1497, 1502, 1541, 1693, 2973, 3009, 3042, 3045, 3051, 3053, 3062, 3065, 3084, 3106, 3113, 3115, 3141, 3159, 3236
Zero-point energy: 656.0 kJ/mol
Entropy at 298.15 K (vibrations below 60 cm^-1 counted as 60): 479.5 J/(mol K)
Rotational constants (GHz): 0.850, 0.562, 0.425

## C=C[C@@H]1C[C@@H]2CCO[C@@H]2C[C@H]1C(F)(F)F, C11H15F3O

Harmonic vibrations (cm^-1): 50, 66, 76, 88, 114, 168, 191, 211, 240, 282, 307, 330, 338, 398, 450, 472, 495, 565, 575, 624, 678, 699, 721, 737, 799, 831, 867, 884, 930, 934, 935, 966, 977, 1015, 1019, 1023, 1050, 1073, 1097, 1102, 1132, 1148, 1160, 1169, 1200, 1215, 1226, 1247, 1254, 1271, 1290, 1307, 1317, 1324, 1335, 1347, 1359, 1362, 1382, 1396, 1405, 1418, 1423, 1465, 1488, 1492, 1502, 1539, 1694, 2979, 3021, 3031, 3044, 3046, 3058, 3064, 3068, 3084, 3086, 3115, 3117, 3138, 3147, 3237
Zero-point energy: 654.8 kJ/mol
Entropy at 298.15 K (vibrations below 60 cm^-1 counted as 60): 485.4 J/(mol K)
Rotational constants (GHz): 0.973, 0.441, 0.348

## C=C[C@@H]1C[C@@H]2CCO[C@H]2C[C@@H]1C(F)(F)F, C11H15F3O

Harmonic vibrations (cm^-1): 48, 68, 78, 83, 118, 155, 212, 270, 274, 283, 314, 331, 355, 372, 416, 504, 521, 544, 568, 594, 644, 681, 695, 742, 800, 814, 847, 880, 940, 944, 953, 978, 993, 1008, 1024, 1028, 1072, 1079, 1105, 1118, 1144, 1156, 1166, 1186, 1192, 1211, 1224, 1238, 1260, 1274, 1281, 1302, 1310, 1326, 1330, 1345, 1355, 1368, 1378, 1394, 1418, 1424, 1446, 1466, 1500, 1504, 1506, 1535, 1692, 2974, 3007, 3018, 3046, 3048, 3055, 3058, 3069, 3094, 3095, 3120, 3123, 3141, 3161, 3236
Zero-point energy: 655.7 kJ/mol
Entropy at 298.15 K (vibrations below 60 cm^-1 counted as 60): 482.6 J/(mol K)
Rotational constants (GHz): 0.913, 0.467, 0.362

## C=C[C@@H]1C[C@@H]2CCO[C@H]2C[C@H]1C(F)(F)F, C11H15F3O

Harmonic vibrations (cm^-1): 43, 68, 74, 86, 115, 158, 208, 236, 240, 276, 312, 319, 349, 366, 434, 490, 493, 537, 570, 595, 621, 677, 694, 716, 801, 840, 865, 903, 933, 937, 951, 971, 1001, 1015, 1017, 1051, 1081, 1087, 1097, 1113, 1138, 1160, 1165, 1187, 1195, 1218, 1222, 1240, 1262, 1283, 1287, 1307, 1312, 1318, 1322, 1334, 1356, 1372, 1376, 1391, 1408, 1418, 1436, 1464, 1496, 1504, 1508, 1536, 1694, 2929, 3011, 3021, 3033, 3045, 3047, 3056, 3058, 3087, 3092, 3120, 3122, 3138, 3146, 3237
Zero-point energy: 654.3 kJ/mol
Entropy at 298.15 K (vibrations below 60 cm^-1 counted as 60): 486.6 J/(mol K)
Rotational constants (GHz): 0.987, 0.412, 0.316